Bond dissociation enthalpy by substituent (computed, isolated molecules, 298.15 K, ±1.9 kJ/mol)

| substituent | molecule | product | bond dissociation enthalpy (kJ/mol) |
| --- | --- | --- | --- |
| dimethylamino | CN(C)c1nc2ccc(O)cc2[nH]1 | CN(C)c1nc2[c]cc(O)cc2[nH]1 + [H] | 479 |
| aminomethyl | NCc1nc2ccc(O)cc2[nH]1 | NCc1nc2[c]cc(O)cc2[nH]1 + [H] | 479 |
| tert-butyl | CC(C)(C)c1nc2ccc(O)cc2[nH]1 | CC(C)(C)c1nc2[c]cc(O)cc2[nH]1 + [H] | 479 |
| isopropyl | CC(C)c1nc2ccc(O)cc2[nH]1 | CC(C)c1nc2[c]cc(O)cc2[nH]1 + [H] | 479 |
| ethyl | CCc1nc2ccc(O)cc2[nH]1 | CCc1nc2[c]cc(O)cc2[nH]1 + [H] | 479 |
| cyclopropyl | Oc1ccc2nc(C3CC3)[nH]c2c1 | Oc1c[c]c2nc(C3CC3)[nH]c2c1 + [H] | 479 |
| benzyl | Oc1ccc2nc(Cc3ccccc3)[nH]c2c1 | Oc1c[c]c2nc(Cc3ccccc3)[nH]c2c1 + [H] | 479 |
| amino | Nc1nc2ccc(O)cc2[nH]1 | Nc1nc2[c]cc(O)cc2[nH]1 + [H] | 479 |
| acetamido | CC(=O)Nc1nc2ccc(O)cc2[nH]1 | CC(=O)Nc1nc2[c]cc(O)cc2[nH]1 + [H] | 479 |
| methyl | Cc1nc2ccc(O)cc2[nH]1 | Cc1nc2[c]cc(O)cc2[nH]1 + [H] | 479 |
| methoxy | COc1nc2ccc(O)cc2[nH]1 | COc1nc2[c]cc(O)cc2[nH]1 + [H] | 479 |
| hydroxymethyl | OCc1nc2ccc(O)cc2[nH]1 | OCc1nc2[c]cc(O)cc2[nH]1 + [H] | 479 |
| methylthio | CSc1nc2ccc(O)cc2[nH]1 | CSc1nc2[c]cc(O)cc2[nH]1 + [H] | 479 |
| H | Oc1ccc2nc[nH]c2c1 | Oc1c[c]c2nc[nH]c2c1 + [H] | 479 |
| hydroxy | Oc1ccc2nc(O)[nH]c2c1 | Oc1c[c]c2nc(O)[nH]c2c1 + [H] | 479 |
| phenyl | Oc1ccc2nc(-c3ccccc3)[nH]c2c1 | Oc1c[c]c2nc(-c3ccccc3)[nH]c2c1 + [H] | 479 |
| vinyl | C=Cc1nc2ccc(O)cc2[nH]1 | C=Cc1nc2[c]cc(O)cc2[nH]1 + [H] | 480 |
| acetoxy | CC(=O)Oc1nc2ccc(O)cc2[nH]1 | CC(=O)Oc1nc2[c]cc(O)cc2[nH]1 + [H] | 480 |
| mercapto | Oc1ccc2nc(S)[nH]c2c1 | Oc1c[c]c2nc(S)[nH]c2c1 + [H] | 480 |
| carbamoyl | NC(=O)c1nc2ccc(O)cc2[nH]1 | NC(=O)c1nc2[c]cc(O)cc2[nH]1 + [H] | 480 |
| acetyl | CC(=O)c1nc2ccc(O)cc2[nH]1 | CC(=O)c1nc2[c]cc(O)cc2[nH]1 + [H] | 480 |
| ethynyl | C#Cc1nc2ccc(O)cc2[nH]1 | C#Cc1nc2[c]cc(O)cc2[nH]1 + [H] | 480 |
| methoxycarbonyl | COC(=O)c1nc2ccc(O)cc2[nH]1 | COC(=O)c1nc2[c]cc(O)cc2[nH]1 + [H] | 481 |
| fluoro | Oc1ccc2nc(F)[nH]c2c1 | Oc1c[c]c2nc(F)[nH]c2c1 + [H] | 481 |
| chloro | Oc1ccc2nc(Cl)[nH]c2c1 | Oc1c[c]c2nc(Cl)[nH]c2c1 + [H] | 481 |
| bromo | Oc1ccc2nc(Br)[nH]c2c1 | Oc1c[c]c2nc(Br)[nH]c2c1 + [H] | 481 |
| formyl | O=Cc1nc2ccc(O)cc2[nH]1 | O=Cc1nc2[c]cc(O)cc2[nH]1 + [H] | 481 |
| carboxy | O=C(O)c1nc2ccc(O)cc2[nH]1 | O=C(O)c1nc2[c]cc(O)cc2[nH]1 + [H] | 481 |
| methylsulfonyl | CS(=O)(=O)c1nc2ccc(O)cc2[nH]1 | CS(=O)(=O)c1nc2[c]cc(O)cc2[nH]1 + [H] | 481 |
| trifluoromethyl | Oc1ccc2nc(C(F)(F)F)[nH]c2c1 | Oc1c[c]c2nc(C(F)(F)F)[nH]c2c1 + [H] | 481 |
| cyano | N#Cc1nc2ccc(O)cc2[nH]1 | N#Cc1nc2[c]cc(O)cc2[nH]1 + [H] | 482 |
| nitro | O=[N+]([O-])c1nc2ccc(O)cc2[nH]1 | O=[N+]([O-])c1nc2[c]cc(O)cc2[nH]1 + [H] | 483 |

| substituent | molecule | product | bond dissociation enthalpy (kJ/mol) |
| --- | --- | --- | --- |
| dimethylamino | CN(C)c1ccc(CN)[nH]1 | CN(C)c1c[c]c(CN)[nH]1 + [H] | 497 |
| amino | NCc1ccc(N)[nH]1 | NCc1[c]cc(N)[nH]1 + [H] | 497 |
| methylthio | CSc1ccc(CN)[nH]1 | CSc1c[c]c(CN)[nH]1 + [H] | 498 |
| cyclopropyl | NCc1ccc(C2CC2)[nH]1 | NCc1[c]cc(C2CC2)[nH]1 + [H] | 498 |
| methoxy | COc1ccc(CN)[nH]1 | COc1c[c]c(CN)[nH]1 + [H] | 498 |
| isopropyl | CC(C)c1ccc(CN)[nH]1 | CC(C)c1c[c]c(CN)[nH]1 + [H] | 498 |
| aminomethyl | NCc1ccc(CN)[nH]1 | NCc1[c]cc(CN)[nH]1 + [H] | 498 |
| tert-butyl | CC(C)(C)c1ccc(CN)[nH]1 | CC(C)(C)c1c[c]c(CN)[nH]1 + [H] | 498 |
| ethyl | CCc1ccc(CN)[nH]1 | CCc1c[c]c(CN)[nH]1 + [H] | 498 |
| hydroxy | NCc1ccc(O)[nH]1 | NCc1[c]cc(O)[nH]1 + [H] | 498 |
| mercapto | NCc1ccc(S)[nH]1 | NCc1[c]cc(S)[nH]1 + [H] | 498 |
| methyl | Cc1ccc(CN)[nH]1 | Cc1c[c]c(CN)[nH]1 + [H] | 498 |
| benzyl | NCc1ccc(Cc2ccccc2)[nH]1 | NCc1[c]cc(Cc2ccccc2)[nH]1 + [H] | 498 |
| H | NCc1ccc[nH]1 | NCc1[c]cc[nH]1 + [H] | 499 |
| bromo | NCc1ccc(Br)[nH]1 | NCc1[c]cc(Br)[nH]1 + [H] | 499 |
| phenyl | NCc1ccc(-c2ccccc2)[nH]1 | NCc1[c]cc(-c2ccccc2)[nH]1 + [H] | 499 |
| fluoro | NCc1ccc(F)[nH]1 | NCc1[c]cc(F)[nH]1 + [H] | 499 |
| hydroxymethyl | NCc1ccc(CO)[nH]1 | NCc1[c]cc(CO)[nH]1 + [H] | 499 |
| acetyl | CC(=O)c1ccc(CN)[nH]1 | CC(=O)c1c[c]c(CN)[nH]1 + [H] | 499 |
| chloro | NCc1ccc(Cl)[nH]1 | NCc1[c]cc(Cl)[nH]1 + [H] | 499 |
| carbamoyl | NCc1ccc(C(N)=O)[nH]1 | NCc1[c]cc(C(N)=O)[nH]1 + [H] | 499 |
| vinyl | C=Cc1ccc(CN)[nH]1 | C=Cc1c[c]c(CN)[nH]1 + [H] | 499 |
| acetamido | CC(=O)Nc1ccc(CN)[nH]1 | CC(=O)Nc1c[c]c(CN)[nH]1 + [H] | 500 |
| methoxycarbonyl | COC(=O)c1ccc(CN)[nH]1 | COC(=O)c1c[c]c(CN)[nH]1 + [H] | 500 |
| acetoxy | CC(=O)Oc1ccc(CN)[nH]1 | CC(=O)Oc1c[c]c(CN)[nH]1 + [H] | 500 |
| ethynyl | C#Cc1ccc(CN)[nH]1 | C#Cc1c[c]c(CN)[nH]1 + [H] | 500 |
| formyl | NCc1ccc(C=O)[nH]1 | NCc1[c]cc(C=O)[nH]1 + [H] | 500 |
| carboxy | NCc1ccc(C(=O)O)[nH]1 | NCc1[c]cc(C(=O)O)[nH]1 + [H] | 500 |
| methylsulfonyl | CS(=O)(=O)c1ccc(CN)[nH]1 | CS(=O)(=O)c1c[c]c(CN)[nH]1 + [H] | 500 |
| nitro | NCc1ccc([N+](=O)[O-])[nH]1 | NCc1[c]cc([N+](=O)[O-])[nH]1 + [H] | 501 |
| trifluoromethyl | NCc1ccc(C(F)(F)F)[nH]1 | NCc1[c]cc(C(F)(F)F)[nH]1 + [H] | 502 |
| cyano | N#Cc1ccc(CN)[nH]1 | N#Cc1c[c]c(CN)[nH]1 + [H] | 502 |

| substituent | molecule | product | bond dissociation enthalpy (kJ/mol) |
| --- | --- | --- | --- |
| silyl | silylcyclobutane, [SiH3]C1CCC1 | [SiH3]C1[CH]CC1 + [H] | 410 |
| tert-butyl | tert-butylcyclobutane, CC(C)(C)C1CCC1 | CC(C)(C)C1[CH]CC1 + [H] | 417 |
| H | cyclobutane, C1CCC1 | [CH]1CCC1 + [H] | 418 |
| acetyl | acetylcyclobutane, CC(=O)C1CCC1 | CC(=O)C1[CH]CC1 + [H] | 418 |
| mercapto | mercaptocyclobutane, SC1CCC1 | SC1[CH]CC1 + [H] | 418 |
| aminomethyl | aminomethylcyclobutane, NCC1CCC1 | NCC1[CH]CC1 + [H] | 419 |
| hydroxymethyl | hydroxymethylcyclobutane, OCC1CCC1 | OCC1[CH]CC1 + [H] | 419 |
| methylsulfinyl | methylsulfinylcyclobutane, CS(=O)C1CCC1 | CS(=O)C1[CH]CC1 + [H] | 419 |
| 4-fluorophenyl | (4-fluorophenyl)cyclobutane, Fc1ccc(C2CCC2)cc1 | Fc1ccc(C2[CH]CC2)cc1 + [H] | 419 |
| 4-cyanophenyl | (4-cyanophenyl)cyclobutane, N#Cc1ccc(C2CCC2)cc1 | N#Cc1ccc(C2[CH]CC2)cc1 + [H] | 419 |
| 4-(trifluoromethyl)phenyl | (4-(trifluoromethyl)phenyl)cyclobutane, FC(F)(F)c1ccc(C2CCC2)cc1 | FC(F)(F)c1ccc(C2[CH]CC2)cc1 + [H] | 419 |
| allyl | allylcyclobutane, C=CCC1CCC1 | C=CCC1[CH]CC1 + [H] | 420 |
| ethyl | ethylcyclobutane, CCC1CCC1 | CCC1[CH]CC1 + [H] | 420 |
| isopropyl | isopropylcyclobutane, CC(C)C1CCC1 | CC(C)C1[CH]CC1 + [H] | 420 |
| 4-pyridyl | (4-pyridyl)cyclobutane, c1cc(C2CCC2)ccn1 | [CH]1CCC1c1ccncc1 + [H] | 420 |
| benzyl | benzylcyclobutane, c1ccc(CC2CCC2)cc1 | [CH]1CCC1Cc1ccccc1 + [H] | 420 |
| methyl | methylcyclobutane, CC1CCC1 | CC1[CH]CC1 + [H] | 420 |
| cyclopropyl | cyclopropylcyclobutane, C1CC(C2CC2)C1 | [CH]1CCC1C1CC1 + [H] | 420 |
| carboxymethyl | carboxymethylcyclobutane, O=C(O)CC1CCC1 | O=C(O)CC1[CH]CC1 + [H] | 420 |
| 2-thienyl | 2-cyclobutylthiophene, c1csc(C2CCC2)c1 | [CH]1CCC1c1cccs1 + [H] | 420 |
| chloro | chlorocyclobutane, ClC1CCC1 | ClC1[CH]CC1 + [H] | 420 |
| propargyl | propargylcyclobutane, C#CCC1CCC1 | C#CCC1[CH]CC1 + [H] | 421 |
| methoxycarbonyl | methoxycarbonylcyclobutane, COC(=O)C1CCC1 | COC(=O)C1[CH]CC1 + [H] | 421 |
| carboxy | carboxycyclobutane, O=C(O)C1CCC1 | O=C(O)C1[CH]CC1 + [H] | 421 |
| fluoromethyl | fluoromethylcyclobutane, FCC1CCC1 | FCC1[CH]CC1 + [H] | 421 |
| vinyl | vinylcyclobutane, C=CC1CCC1 | C=CC1[CH]CC1 + [H] | 421 |
| methoxymethyl | methoxymethylcyclobutane, COCC1CCC1 | COCC1[CH]CC1 + [H] | 421 |
| acetamido | acetamidocyclobutane, CC(=O)NC1CCC1 | CC(=O)NC1[CH]CC1 + [H] | 421 |
| hydroxy | hydroxycyclobutane, OC1CCC1 | OC1[CH]CC1 + [H] | 421 |
| amino | aminocyclobutane, NC1CCC1 | NC1[CH]CC1 + [H] | 422 |
| cyanomethyl | cyanomethylcyclobutane, N#CCC1CCC1 | N#CCC1[CH]CC1 + [H] | 422 |
| trifluoromethyl | trifluoromethylcyclobutane, FC(F)(F)C1CCC1 | FC(F)(F)C1[CH]CC1 + [H] | 422 |
| isopropenyl | isopropenylcyclobutane, C=C(C)C1CCC1 | C=C(C)C1[CH]CC1 + [H] | 423 |
| oxiranyl | cyclobutyloxirane, C1CC(C2CO2)C1 | [CH]1CCC1C1CO1 + [H] | 423 |
| nitro | nitrocyclobutane, O=[N+]([O-])C1CCC1 | O=[N+]([O-])C1[CH]CC1 + [H] | 423 |
| acetoxy | acetoxycyclobutane, CC(=O)OC1CCC1 | CC(=O)OC1[CH]CC1 + [H] | 424 |
| phenoxy | phenoxycyclobutane, c1ccc(OC2CCC2)cc1 | [CH]1CCC1Oc1ccccc1 + [H] | 424 |
| propynyl | propynylcyclobutane, CC#CC1CCC1 | CC#CC1[CH]CC1 + [H] | 424 |
| fluoro | fluorocyclobutane, FC1CCC1 | FC1[CH]CC1 + [H] | 424 |
| trifluoromethoxy | trifluoromethoxycyclobutane, FC(F)(F)OC1CCC1 | FC(F)(F)OC1[CH]CC1 + [H] | 425 |